Calculated geometry (gas phase, Å, at the energy minimum)

17
C7H5ClFNO2
H 1.4261 1.6072 1.1865
C 0.9924 -0.6238 -0.1297
N -1.8401 2.4042 0.9882
C -0.0472 0.3909 0.2301
H -0.2333 3.3723 1.8283
H 0.9606 -3.3617 -1.7835
C -1.3982 0.3097 -0.0752
Cl -3.9232 1.2259 -0.0541
H 2.2801 -2.1567 -1.8207
H 1.9434 -3.0447 -0.3243
C 0.3805 1.5186 0.9340
F -1.9157 -0.7147 -0.7344
O 0.5179 -1.6313 -0.8565
C -0.5371 2.4884 1.2866
C 1.5005 -2.6130 -1.2172
C -2.2495 1.3440 0.3295
O 2.1429 -0.5153 0.2123
SMILES: COC(=O)c1ccnc(Cl)c1F